Reaction energies, computed (gas phase, 298.15 K, ±0.6 kcal/mol)

reaction: type | ΔH (kcal/mol) | ΔG (kcal/mol) | log10 K
O=C(S)Cc1cc([N+](=O)[O-])cs1 + water, O → O=C(S)Cc1cccs1 + nitric acid, O[N+](=O)[O-]: reverse of the nitration of the aromatic ring with nitric acid | 28.7 | 27.1 | -19.8
O=C(S)Cc1ccnc([N+](=O)[O-])c1 + water, O → O=C(S)Cc1ccncc1 + nitric acid, O[N+](=O)[O-]: reverse of the nitration of the aromatic ring with nitric acid | 28.4 | 26.8 | -19.6
COC(O)([SiH3])C[SiH3] → O=C([SiH3])C[SiH3] + methanol, CO: reverse of the addition of methanol to the carbonyl group | 8.6 | -5.4 | 4.0
N#CC(O)([SiH3])Cc1ccccc1 → O=C([SiH3])Cc1ccccc1 + hydrogen cyanide, C#N: reverse of the addition of hydrogen cyanide to the carbonyl group | 15.9 | 4.0 | -3.0
N#CC(O)C(=O)CCl → O=CC(=O)CCl + hydrogen cyanide, C#N: reverse of the addition of hydrogen cyanide to the carbonyl group | 16.6 | 5.3 | -3.9
O=C(C=NO)CF + water, O → O=CC(=O)CF + hydroxylamine, NO: reverse of the oxime formation | 17.8 | 16.2 | -11.9